# Reaction energies (computed, isolated molecules, 298.15 K, from a machine-learned potential, ±0.05 eV)

reaction: type; reaction enthalpy (eV)
- CN(c1cnccn1)C1CCCCC1(CC1CCCC1)[N+](=O)[O-] + chlorine, ClCl ⇌ CN(c1cnccn1)C1CCCCC1(C(Cl)C1CCCC1)[N+](=O)[O-] + hydrogen chloride, Cl: chlorination of a saturated carbon; -1.015
- CN(c1cnccn1)C1CCCCC1(CC1CCCC1)[N+](=O)[O-] + nitric acid, O[N+](=O)[O-] ⇌ CN(c1nccnc1[N+](=O)[O-])C1CCCCC1(CC1CCCC1)[N+](=O)[O-] + water, O: nitration of the aromatic ring with nitric acid; -0.959
- CN(c1cnccn1)C1CCCCC1(CC1CCCC1)[N+](=O)[O-] + nitric acid, O[N+](=O)[O-] ⇌ CN(c1cnc([N+](=O)[O-])cn1)C1CCCCC1(CC1CCCC1)[N+](=O)[O-] + water, O: nitration of the aromatic ring with nitric acid; -1.137
- CN(c1cnccn1)C1CCCCC1(CC1CCCC1)[N+](=O)[O-] + methane, C ⇌ methylcyclopentane, CC1CCCC1 + CN(c1cnccn1)C1CCCCC1(C)[N+](=O)[O-]: exchange of groups with methane; 0.078
- CN(c1cnccn1)C1CCCCC1(CC1CCCC1)[N+](=O)[O-] + chlorine, ClCl ⇌ CN(c1cncc(Cl)n1)C1CCCCC1(CC1CCCC1)[N+](=O)[O-] + hydrogen chloride, Cl: chlorination of the aromatic ring; -1.314
- CN(c1cnccn1)C1CCCCC1(CC1CCCC1)[N+](=O)[O-] + 3 hydrogen, [H][H] ⇌ CN(c1cnccn1)C1CCCCC1(N)CC1CCCC1 + 2 water, O: reduction of the nitro group with hydrogen; -4.297
- CN(c1cnccn1)C1CCCCC1(CC1CCCC1)[N+](=O)[O-] + chlorine, ClCl ⇌ CN(c1cnccn1)C1CCC(Cl)CC1(CC1CCCC1)[N+](=O)[O-] + hydrogen chloride, Cl: chlorination of a saturated carbon; -1.358
- CN(c1cncnc1)C1CC(CO)c2ncnc(S(N)(=O)=O)c21 + chlorine, ClCl ⇌ CN(c1cncnc1)C1CC(CO)c2nc(Cl)nc(S(N)(=O)=O)c21 + hydrogen chloride, Cl: chlorination of the aromatic ring; -1.193
- CN(c1cncnc1)C1CC(CO)c2ncnc(S(N)(=O)=O)c21 ⇌ CN(c1cncnc1)C1CC(C=O)c2ncnc(S(N)(=O)=O)c21 + hydrogen, [H][H]: loss of hydrogen from the alcohol; 0.858
- CN(c1cncnc1)C1CC(CO)c2ncnc(S(N)(=O)=O)c21 ⇌ C=C1CC(N(C)c2cncnc2)c2c1ncnc2S(N)(=O)=O + water, O: loss of water; 0.360
- CN(c1cncnc1)C1CC(CO)c2ncnc(S(N)(=O)=O)c21 + nitric acid, O[N+](=O)[O-] ⇌ CN(c1cncnc1)C1CC(CO)c2nc([N+](=O)[O-])nc(S(N)(=O)=O)c21 + water, O: nitration of the aromatic ring with nitric acid; -0.979
- CN(c1cncnc1)C1CC(CO)c2ncnc(S(N)(=O)=O)c21 + methane, C ⇌ CC1CC(N(C)c2cncnc2)c2c1ncnc2S(N)(=O)=O + methanol, CO: exchange of groups with methane; 0.313
- CN(c1cncnc1)C1CC(CO)c2ncnc(S(N)(=O)=O)c21 + nitric acid, O[N+](=O)[O-] ⇌ CN(c1cncnc1[N+](=O)[O-])C1CC(CO)c2ncnc(S(N)(=O)=O)c21 + water, O: nitration of the aromatic ring with nitric acid; -1.035
- CN(c1cncnc1)C1CC(CO)c2ncnc(S(N)(=O)=O)c21 + chlorine, ClCl ⇌ NS(=O)(=O)c1ncnc2c1C(N(CCl)c1cncnc1)CC2CO + hydrogen chloride, Cl: chlorination of a saturated carbon; -1.390
- CN(c1cncnc1)C1CC(CO)c2ncnc(S(N)(=O)=O)c21 + chlorine, ClCl ⇌ CN(c1cncnc1)C1c2c(ncnc2S(N)(=O)=O)C(CO)C1Cl + hydrogen chloride, Cl: chlorination of a saturated carbon; -1.230
- CN(c1cnn[nH]1)C1COC(C(C)(C)C)c2n[nH]cc21 + chlorine, ClCl ⇌ CN(c1cnn[nH]1)C1COC(C(C)(C)C)c2n[nH]c(Cl)c21 + hydrogen chloride, Cl: chlorination of the aromatic ring; -1.205
- CN(c1cnn[nH]1)C1COC(C(C)(C)C)c2n[nH]cc21 + chlorine, ClCl ⇌ CN(c1[nH]nnc1Cl)C1COC(C(C)(C)C)c2n[nH]cc21 + hydrogen chloride, Cl: chlorination of the aromatic ring; -1.157
- CN(c1cnn[nH]1)C1COC(C(C)(C)C)c2n[nH]cc21 + chlorine, ClCl ⇌ CN(c1cnn[nH]1)C1(Cl)COC(C(C)(C)C)c2n[nH]cc21 + hydrogen chloride, Cl: chlorination of a saturated carbon; -1.459
- CN(c1cnn[nH]1)C1COC(C(C)(C)C)c2n[nH]cc21 + nitric acid, O[N+](=O)[O-] ⇌ CN(c1[nH]nnc1[N+](=O)[O-])C1COC(C(C)(C)C)c2n[nH]cc21 + water, O: nitration of the aromatic ring with nitric acid; -1.178
- CN(c1cnn[nH]1)C1COC(C(C)(C)C)c2n[nH]cc21 + methane, C ⇌ ethane, CC + CC(C)C1OCC(N(C)c2cnn[nH]2)c2c[nH]nc21: exchange of groups with methane; 0.152
- CN(c1cnn[nH]1)C1COC(C(C)(C)C)c2n[nH]cc21 + chlorine, ClCl ⇌ CN(c1cnn[nH]1)C1COC(C(C)(C)CCl)c2n[nH]cc21 + hydrogen chloride, Cl: chlorination of a saturated carbon; -1.332
- CN(c1cnn[nH]1)C1COC(C(C)(C)C)c2n[nH]cc21 + nitric acid, O[N+](=O)[O-] ⇌ CN(c1cnn[nH]1)C1COC(C(C)(C)C)c2n[nH]c([N+](=O)[O-])c21 + water, O: nitration of the aromatic ring with nitric acid; -1.048
- CN(c1cnnc(C(=O)O)c1)c1nccc2c1CC2 + nitric acid, O[N+](=O)[O-] ⇌ CN(c1cnnc(C(=O)O)c1)c1nc([N+](=O)[O-])cc2c1CC2 + water, O: nitration of the aromatic ring with nitric acid; -1.248
- CN(c1cnnc(C(=O)O)c1)c1nccc2c1CC2 + chlorine, ClCl ⇌ CN(c1cc(C(=O)O)nnc1Cl)c1nccc2c1CC2 + hydrogen chloride, Cl: chlorination of the aromatic ring; -1.132
- CN(c1cnnc(C(=O)O)c1)c1nccc2c1CC2 + chlorine, ClCl ⇌ O=C(O)c1cc(N(CCl)c2nccc3c2CC3)cnn1 + hydrogen chloride, Cl: chlorination of a saturated carbon; -1.196
- CN(c1cnnc(C(=O)O)c1)c1nccc2c1CC2 + nitric acid, O[N+](=O)[O-] ⇌ CN(c1cc(C(=O)O)nnc1[N+](=O)[O-])c1nccc2c1CC2 + water, O: nitration of the aromatic ring with nitric acid; -0.949
- CN(c1cnnc(C(=O)O)c1)c1nccc2c1CC2 + chlorine, ClCl ⇌ CN(c1cnnc(C(=O)O)c1Cl)c1nccc2c1CC2 + hydrogen chloride, Cl: chlorination of the aromatic ring; -0.899
- CN(c1cnnc(C(=O)O)c1)c1nccc2c1CC2 + chlorine, ClCl ⇌ CN(c1cnnc(C(=O)O)c1)c1nccc2c1C(Cl)C2 + hydrogen chloride, Cl: chlorination of a saturated carbon; -1.291
- CN(c1cnnc(C(=O)O)c1)c1nccc2c1CC2 + methanol, CO ⇌ COC(=O)c1cc(N(C)c2nccc3c2CC3)cnn1 + water, O: esterification with methanol; -0.009
- CN(c1cnnc(C(=O)O)c1)c1nccc2c1CC2 ⇌ CN(c1ccnnc1)c1nccc2c1CC2 + carbon dioxide, O=C=O: loss of carbon dioxide; -0.098